Computed geometry (isolated molecules, Å, at the energy minimum):

23
C10H9F3O
C 3.493 0.632 -0.415
H 0.779 -0.109 2.415
H -3.183 -0.269 0.717
H -1.366 0.871 -1.039
H 3.628 1.005 -2.550
C 3.035 0.790 -1.680
F -2.720 -1.215 -1.594
H 4.471 0.674 0.026
C -1.509 -1.217 -1.015
C -2.247 0.258 0.884
C 1.325 0.352 -0.306
H -1.708 -1.270 2.361
C -1.485 -0.225 2.130
F -0.618 -1.443 -1.986
C 1.619 0.607 -1.612
O 2.470 0.365 0.438
C -1.259 0.088 -0.287
H 0.916 0.644 -2.425
C 0.088 0.121 0.403
H -1.735 0.360 3.015
C -0.050 -0.066 1.724
F -1.472 -2.270 -0.190
H -2.472 1.318 0.986
SMILES: FC(F)(F)[C@H]1CCC=C1c1ccco1